## Conformers, calculated (gas phase, atoms numbered as in the SMILES, hydrogens last, ±0.4 kJ/mol)

### COP(=O)(/C=C\CC=O)OC

conformer: shape | relative energy (kJ/mol)
1: C1-O2-P3-O4 42°; O2-P3-C5-C6 119°; C5-C6-C7-C8 -86°; C6-C7-C8-O9 5°; O2-P3-O10-C11 -71° | 0.00
2: C1-O2-P3-O4 53°; O2-P3-C5-C6 -137°; C5-C6-C7-C8 -91°; C6-C7-C8-O9 7°; O2-P3-O10-C11 169° | 0.01
3: C1-O2-P3-O4 -47°; O2-P3-C5-C6 -123°; C5-C6-C7-C8 83°; C6-C7-C8-O9 -2°; O2-P3-O10-C11 171° | 4.38
4: C1-O2-P3-O4 -51°; O2-P3-C5-C6 141°; C5-C6-C7-C8 -86°; C6-C7-C8-O9 -117°; O2-P3-O10-C11 -170° | 5.39

### COP(=O)(/C=C/CS)OC

1: C1-O2-P3-O4 51°; O2-P3-C5-C6 -132°; C5-C6-C7-S8 -118°; C6-C7-S8-H18 57°; O2-P3-O9-C10 166° | 0.00
2: C1-O2-P3-O4 -43°; O2-P3-C5-C6 -120°; C5-C6-C7-S8 -112°; C6-C7-S8-H18 -64°; O2-P3-O9-C10 74° | 2.26
3: C1-O2-P3-O4 50°; O2-P3-C5-C6 -132°; C5-C6-C7-S8 -114°; C6-C7-S8-H18 -65°; O2-P3-O9-C10 167° | 3.94
4: C1-O2-P3-O4 -46°; O2-P3-C5-C6 -126°; C5-C6-C7-S8 -116°; C6-C7-S8-H18 60°; O2-P3-O9-C10 170° | 4.00
5: C1-O2-P3-O4 -48°; O2-P3-C5-C6 -129°; C5-C6-C7-S8 0°; C6-C7-S8-H18 67°; O2-P3-O9-C10 170° | 5.73

### COP(=O)(/C=C/CSC)OC

1: C1-O2-P3-O4 52°; O2-P3-C5-C6 -132°; C5-C6-C7-S8 -112°; C6-C7-S8-C9 66°; O2-P3-O10-C11 166° | 0.00
2: C1-O2-P3-O4 -51°; O2-P3-C5-C6 138°; C5-C6-C7-S8 -107°; C6-C7-S8-C9 70°; O2-P3-O10-C11 -166° | 0.36
3: C1-O2-P3-O4 46°; O2-P3-C5-C6 101°; C5-C6-C7-S8 -109°; C6-C7-S8-C9 68°; O2-P3-O10-C11 163° | 3.09
4: C1-O2-P3-O4 -47°; O2-P3-C5-C6 -97°; C5-C6-C7-S8 -110°; C6-C7-S8-C9 66°; O2-P3-O10-C11 -162° | 4.03
5: C1-O2-P3-O4 -43°; O2-P3-C5-C6 -120°; C5-C6-C7-S8 -113°; C6-C7-S8-C9 -70°; O2-P3-O10-C11 73° | 5.07

### COP(=O)(/C=C\CSC)OC

1: C1-O2-P3-O4 -51°; O2-P3-C5-C6 135°; C5-C6-C7-S8 -109°; C6-C7-S8-C9 70°; O2-P3-O10-C11 -168° | 0.00
2: C1-O2-P3-O4 -53°; O2-P3-C5-C6 116°; C5-C6-C7-S8 113°; C6-C7-S8-C9 -69°; O2-P3-O10-C11 -165° | 1.40
3: C1-O2-P3-O4 -49°; O2-P3-C5-C6 145°; C5-C6-C7-S8 105°; C6-C7-S8-C9 68°; O2-P3-O10-C11 -170° | 8.33
4: C1-O2-P3-O4 44°; O2-P3-C5-C6 -46°; C5-C6-C7-S8 -121°; C6-C7-S8-C9 67°; O2-P3-O10-C11 -76° | 9.00

### COP(=O)(OC)O/C=C/CF

1: C1-O2-P3-O4 49°; O2-P3-O5-C6 174°; O2-P3-O7-C8 -103°; P3-O7-C8-C9 168°; C8-C9-C10-F11 -114° | 0.00
2: C1-O2-P3-O4 51°; O2-P3-O5-C6 51°; O2-P3-O7-C8 150°; P3-O7-C8-C9 169°; C8-C9-C10-F11 -115° | 1.34
3: C1-O2-P3-O4 -49°; O2-P3-O5-C6 178°; O2-P3-O7-C8 -135°; P3-O7-C8-C9 -175°; C8-C9-C10-F11 -114° | 1.67
4: C1-O2-P3-O4 43°; O2-P3-O5-C6 -173°; O2-P3-O7-C8 -53°; P3-O7-C8-C9 180°; C8-C9-C10-F11 -114° | 6.00

### COP(=O)(OC)O/C=C\CF

1: C1-O2-P3-O4 -46°; O2-P3-O5-C6 80°; O2-P3-O7-C8 -153°; P3-O7-C8-C9 -168°; C8-C9-C10-F11 -120° | 0.00
2: C1-O2-P3-O4 -43°; O2-P3-O5-C6 81°; O2-P3-O7-C8 -157°; P3-O7-C8-C9 -162°; C8-C9-C10-F11 126° | 0.64
3: C1-O2-P3-O4 -176°; O2-P3-O5-C6 177°; O2-P3-O7-C8 -95°; P3-O7-C8-C9 163°; C8-C9-C10-F11 -114° | 1.41
4: C1-O2-P3-O4 47°; O2-P3-O5-C6 180°; O2-P3-O7-C8 136°; P3-O7-C8-C9 170°; C8-C9-C10-F11 -120° | 1.92